Relaxed molecules, calculated positions (Å). Atoms in the order of the SMILES, hydrogens last

# CO[SiH2]OCF

Angles: C1–O2–Si3 123°, O2–Si3–O4 113°, Si3–O4–C5 123°, O4–C5–F6 110°

| atom | x (Å) | y (Å) | z (Å) |
| --- | --- | --- | --- |
| C1 | 1.207 | 1.453 | -0.718 |
| O2 | -0.148 | 1.371 | -0.296 |
| Si3 | -1.102 | 0.105 | -0.631 |
| O4 | -0.493 | -1.321 | -0.072 |
| C5 | -0.262 | -1.566 | 1.262 |
| F6 | 0.958 | -1.038 | 1.631 |
| H7 | 1.278 | 1.405 | -1.806 |
| H8 | 1.604 | 2.406 | -0.380 |
| H9 | 1.794 | 0.647 | -0.281 |
| H10 | -2.375 | 0.394 | 0.044 |
| H11 | -1.238 | -0.121 | -2.076 |
| H12 | -0.213 | -2.639 | 1.422 |
| H13 | -1.013 | -1.097 | 1.901 |

# C#CCCC(=O)/N=C\[S@](C)=O

Double bonds: C5=O6, N7=C8, S9=O11
Triple bond: C1#C2

Angles: C1–C2–C3 177°, C2–C3–C4 112°, C3–C4–C5 115°, C4–C5–O6 124°, C4–C5–N7 115°, O6–C5–N7 122°, C5–N7–C8 119°, N7–C8–S9 127°, C8–S9–C10 93°, C8–S9–O11 104°, C10–S9–O11 107°

| atom | x (Å) | y (Å) | z (Å) |
| --- | --- | --- | --- |
| C1 | -0.460 | -2.547 | -0.689 |
| C2 | -1.043 | -1.641 | -1.228 |
| C3 | -1.711 | -0.494 | -1.841 |
| C4 | -2.075 | 0.581 | -0.816 |
| C5 | -0.904 | 1.126 | -0.037 |
| O6 | -1.003 | 1.617 | 1.064 |
| N7 | 0.321 | 1.129 | -0.744 |
| C8 | 1.312 | 0.513 | -0.259 |
| S9 | 1.326 | -0.520 | 1.240 |
| C10 | 2.024 | 0.786 | 2.266 |
| O11 | 2.400 | -1.508 | 0.993 |
| H12 | 0.078 | -3.335 | -0.218 |
| H13 | -2.620 | -0.826 | -2.342 |
| H14 | -1.058 | -0.070 | -2.603 |
| H15 | -2.795 | 0.211 | -0.088 |
| H16 | -2.531 | 1.431 | -1.328 |
| H17 | 2.276 | 0.495 | -0.769 |
| H18 | 2.943 | 1.147 | 1.810 |
| H19 | 1.281 | 1.575 | 2.365 |
| H20 | 2.239 | 0.329 | 3.227 |

# O=C(O)OCOC(F)(F)F

Double bond: O1=C2

Angles: O1–C2–O3 126°, O1–C2–O4 126°, O3–C2–O4 108°, C2–O4–C5 114°, O4–C5–O6 111°, C5–O6–C7 116°, O6–C7–F8 108°, O6–C7–F9 113°, O6–C7–F10 112°, F8–C7–F9 109°, F8–C7–F10 108°, F9–C7–F10 107°

| atom | x (Å) | y (Å) | z (Å) |
| --- | --- | --- | --- |
| O1 | 0.776 | 0.950 | -2.062 |
| C2 | -0.213 | 1.205 | -1.436 |
| O3 | -1.331 | 1.740 | -1.921 |
| O4 | -0.387 | 1.017 | -0.118 |
| C5 | 0.694 | 0.388 | 0.530 |
| O6 | 0.648 | -1.012 | 0.350 |
| C7 | -0.116 | -1.692 | 1.230 |
| F8 | -0.052 | -2.970 | 0.919 |
| F9 | -1.390 | -1.308 | 1.209 |
| F10 | 0.315 | -1.540 | 2.486 |
| H11 | -1.180 | 1.868 | -2.864 |
| H12 | 1.634 | 0.706 | 0.097 |
| H13 | 0.605 | 0.649 | 1.579 |

# C=C/C=C(/C(=O)SC)c1ccc(C(F)(F)F)cc1

Double bonds: C1=C2, C3=C4, C5=O6
Aromatic bonds: C9:C10, C9:C18, C10:C11, C11:C12, C12:C17, C17:C18

Angles: C1–C2–C3 122°, C2–C3–C4 125°, C3–C4–C5 117°, C3–C4–C9 123°, C5–C4–C9 120°, C4–C5–O6 124°, C4–C5–S7 114°, O6–C5–S7 122°, C5–S7–C8 98°, C4–C9–C10 120°, C4–C9–C18 121°, C10–C9–C18 119°, C9–C10–C11 121°, C10–C11–C12 120°, C11–C12–C13 120°, C11–C12–C17 121°, C13–C12–C17 120°, C12–C13–F14 112°, C12–C13–F15 112°, C12–C13–F16 112°, F14–C13–F15 107°, F14–C13–F16 107°, F15–C13–F16 107°, C12–C17–C18 120°, C9–C18–C17 121°

| atom | x (Å) | y (Å) | z (Å) |
| --- | --- | --- | --- |
| C1 | 1.692 | 4.012 | -0.451 |
| C2 | 1.103 | 2.819 | -0.298 |
| C3 | 1.849 | 1.638 | 0.084 |
| C4 | 1.328 | 0.405 | 0.243 |
| C5 | 2.262 | -0.684 | 0.654 |
| O6 | 3.428 | -0.501 | 0.924 |
| S7 | 1.531 | -2.300 | 0.689 |
| C8 | 3.000 | -3.218 | 1.169 |
| C9 | -0.101 | 0.090 | -0.003 |
| C10 | -0.598 | 0.058 | -1.308 |
| C11 | -1.933 | -0.237 | -1.549 |
| C12 | -2.780 | -0.503 | -0.481 |
| C13 | -4.235 | -0.773 | -0.729 |
| F14 | -4.448 | -1.303 | -1.937 |
| F15 | -4.962 | 0.352 | -0.664 |
| F16 | -4.747 | -1.616 | 0.175 |
| C17 | -2.302 | -0.473 | 0.824 |
| C18 | -0.966 | -0.180 | 1.059 |
| H19 | 2.757 | 4.133 | -0.300 |
| H20 | 1.123 | 4.889 | -0.729 |
| H21 | 0.036 | 2.718 | -0.453 |
| H22 | 2.912 | 1.750 | 0.268 |
| H23 | 3.343 | -2.888 | 2.146 |
| H24 | 3.787 | -3.065 | 0.439 |
| H25 | 2.711 | -4.265 | 1.203 |
| H26 | 0.071 | 0.258 | -2.133 |
| H27 | -2.310 | -0.268 | -2.560 |
| H28 | -2.966 | -0.684 | 1.649 |
| H29 | -0.587 | -0.161 | 2.071 |

# OB(O)C1=C[C@H](C(F)(F)F)C1

Double bond: C4=C5

Angles: O1–B2–O3 125°, O1–B2–C4 118°, O3–B2–C4 117°, B2–C4–C5 133°, B2–C4–C11 134°, C5–C4–C11 93°, C4–C5–C6 95°, C5–C6–C7 117°, C5–C6–C11 86°, C7–C6–C11 116°, C6–C7–F8 111°, C6–C7–F9 111°, C6–C7–F10 113°, F8–C7–F9 107°, F8–C7–F10 107°, F9–C7–F10 107°, C4–C11–C6 86°

| atom | x (Å) | y (Å) | z (Å) |
| --- | --- | --- | --- |
| O1 | 0.315 | -0.907 | -2.945 |
| B2 | 0.236 | -1.403 | -1.677 |
| O3 | 0.455 | -2.706 | -1.332 |
| C4 | -0.132 | -0.417 | -0.535 |
| C5 | -0.418 | 0.899 | -0.513 |
| C6 | -0.659 | 0.949 | 0.979 |
| C7 | 0.260 | 1.827 | 1.777 |
| F8 | 0.101 | 1.629 | 3.093 |
| F9 | 0.021 | 3.126 | 1.542 |
| F10 | 1.549 | 1.609 | 1.499 |
| C11 | -0.303 | -0.570 | 0.971 |
| H12 | 0.549 | -1.540 | -3.624 |
| H13 | 0.687 | -3.291 | -2.054 |
| H14 | -0.473 | 1.661 | -1.278 |
| H15 | -1.678 | 1.181 | 1.285 |
| H16 | -1.114 | -1.220 | 1.293 |
| H17 | 0.601 | -0.824 | 1.519 |

# C=COCC(=C)CC(C)=O

Double bonds: C1=C2, C5=C6, C8=O10

Angles: C1–C2–O3 128°, C2–O3–C4 116°, O3–C4–C5 108°, C4–C5–C6 121°, C4–C5–C7 117°, C6–C5–C7 122°, C5–C7–C8 114°, C7–C8–C9 116°, C7–C8–O10 122°, C9–C8–O10 122°

| atom | x (Å) | y (Å) | z (Å) |
| --- | --- | --- | --- |
| C1 | 1.804 | -2.379 | -1.735 |
| C2 | 1.644 | -1.059 | -1.846 |
| O3 | 1.241 | -0.191 | -0.888 |
| C4 | 0.932 | -0.770 | 0.376 |
| C5 | 0.455 | 0.322 | 1.282 |
| C6 | 0.884 | 0.404 | 2.541 |
| C7 | -0.533 | 1.290 | 0.706 |
| C8 | -1.808 | 0.643 | 0.196 |
| C9 | -2.670 | 1.503 | -0.690 |
| O10 | -2.116 | -0.492 | 0.486 |
| H11 | 1.617 | -2.927 | -0.826 |
| H12 | 2.132 | -2.927 | -2.603 |
| H13 | 1.839 | -0.535 | -2.771 |
| H14 | 0.146 | -1.516 | 0.243 |
| H15 | 1.819 | -1.255 | 0.791 |
| H16 | 0.504 | 1.156 | 3.217 |
| H17 | 1.618 | -0.290 | 2.928 |
| H18 | -0.823 | 2.028 | 1.457 |
| H19 | -0.082 | 1.844 | -0.120 |
| H20 | -3.630 | 1.022 | -0.855 |
| H21 | -2.164 | 1.645 | -1.645 |
| H22 | -2.812 | 2.489 | -0.248 |